**Geometry, calculated (isolated molecules, Å, at the energy minimum)**

COC/C=C/C=C/C(F)F, C7H10F2O

20
COC/C=C/C=C/C(F)F
C -2.0243 1.3375 3.4391
O -0.9476 0.8670 2.6610
C -1.1299 1.1797 1.2965
C 0.0492 0.6864 0.5328
C -0.0418 -0.1186 -0.5320
C 1.1135 -0.5766 -1.2816
C 1.0400 -1.3814 -2.3469
C 2.2517 -1.8331 -3.0716
F 2.3201 -3.1940 -3.0783
F 2.1967 -1.4501 -4.3782
H -1.8197 1.0718 4.4716
H -2.9658 0.8747 3.1279
H -2.1254 2.4242 3.3577
H -1.2290 2.2677 1.1812
H -2.0499 0.7202 0.9155
H 1.0214 1.0190 0.8795
H -1.0158 -0.4609 -0.8647
H 2.0862 -0.2402 -0.9369
H 0.0928 -1.7433 -2.7272
H 3.1778 -1.4501 -2.6452

Rotational constants (GHz): 5.909, 0.311, 0.304

COC/C=C/C=C\C(F)F, C7H10F2O

20
COC/C=C/C=C\C(F)F
C -1.0874 -3.1339 1.1447
O -0.6175 -1.8742 0.7220
C 0.4448 -1.4304 1.5252
C 0.9304 -0.0997 1.0638
C 0.4211 0.5739 0.0262
C 0.9428 1.8693 -0.3749
C 0.5118 2.6311 -1.3897
C -0.6008 2.2776 -2.3058
F -1.5589 3.2473 -2.2663
F -0.1477 2.2434 -3.5920
H -1.4536 -3.0919 2.1747
H -0.2979 -3.8888 1.0836
H -1.9029 -3.4141 0.4853
H 1.2718 -2.1537 1.4949
H 0.1248 -1.3627 2.5745
H 1.7546 0.3209 1.6306
H -0.3995 0.1289 -0.5178
H 1.7688 2.2458 0.2179
H 0.9783 3.5845 -1.5981
H -1.0829 1.3265 -2.0988

Rotational constants (GHz): 2.457, 0.462, 0.420

COC/C=C\C=C\C(F)F, C7H10F2O

20
COC/C=C\C=C\C(F)F
C 2.6119 -1.6043 0.1164
O 1.3185 -1.0697 -0.0572
C 0.5083 -1.9417 -0.8032
C -0.8721 -1.4239 -1.0316
C -1.4505 -0.2741 -0.6550
C -0.8681 0.8174 0.1095
C -1.5627 1.9199 0.4139
C -0.9592 3.0245 1.1954
F -1.6784 3.2555 2.3313
F -0.9939 4.1889 0.4857
H 2.5744 -2.5575 0.6514
H 3.1830 -0.8880 0.6988
H 3.1041 -1.7605 -0.8478
H 0.9724 -2.1384 -1.7805
H 0.4376 -2.9134 -0.2937
H -1.4812 -2.1161 -1.6024
H -2.4829 -0.1291 -0.9532
H 0.1572 0.7178 0.4338
H -2.5921 2.0585 0.1063
H 0.0737 2.8341 1.4822

Rotational constants (GHz): 2.337, 0.492, 0.440